Calculated geometry (gas phase, Å, at the energy minimum):

37
C12H18N4O2S
C -1.18 2.23 -0.69
H 1.89 -1.73 1.51
O 0.37 0.70 -2.06
H -0.63 -2.03 -2.40
H 1.74 -1.22 -1.49
H -1.66 -3.98 -0.27
H -2.89 4.73 0.18
O -2.07 0.21 -1.97
H 4.16 -1.20 1.23
C -0.00 -1.81 -0.28
H 1.74 0.80 -0.11
H -0.24 1.25 1.47
C -0.75 -2.46 -1.41
C 2.14 -1.13 0.62
C 1.52 -1.79 -0.58
C 2.92 0.49 1.63
N 3.51 -0.58 0.76
H 2.82 0.18 2.67
C 1.62 0.28 0.84
H -2.37 0.09 1.11
N -2.21 4.03 -0.05
H -0.15 -2.43 0.60
H -2.56 -1.10 -0.01
N -0.90 4.34 0.05
N -1.95 -0.74 0.72
H 3.42 1.45 1.56
C -2.43 2.78 -0.49
H 0.05 -0.33 2.18
C 0.18 0.27 1.27
H -2.03 -3.99 -2.08
H -3.41 2.38 -0.66
H 0.81 3.22 -0.38
S -0.86 0.64 -1.32
C -1.52 -3.54 -1.25
C -0.65 -0.45 0.18
H 1.84 -2.82 -0.73
C -0.27 3.25 -0.35

Structure: C=C[C@H]1C[C@H]2NC[C@@H]2C[C@@]1(N)S(=O)(=O)c1cn[nH]c1

48
C21H25NO
C -0.02 -1.55 1.59
C -1.46 -2.03 -0.90
H -1.53 -0.14 1.09
C 0.48 6.64 -1.29
H 2.13 2.44 0.56
H 2.61 6.92 -1.05
H -1.36 -4.65 2.37
C 1.18 -0.07 -2.35
H -1.45 -2.34 -1.95
H -2.50 -1.76 -0.67
H -0.32 -5.74 0.26
C 1.13 2.77 0.28
C 0.71 -4.64 1.79
H 1.58 -3.99 1.87
C -1.08 -3.20 -0.00
H 1.42 -1.65 -1.00
C 0.08 1.90 0.44
C 2.01 4.98 -0.41
H -1.57 6.08 -1.41
N 0.19 -3.79 -0.43
C 1.79 6.23 -0.92
H -1.96 -2.43 1.78
C -0.57 5.78 -1.13
C -0.60 -0.76 -0.75
H -2.06 1.64 0.20
C -1.44 3.57 -0.43
H 3.00 4.67 -0.13
H 0.99 -1.82 1.27
H 0.54 0.72 -2.73
C -0.52 -0.40 0.74
C 0.49 -5.00 0.33
H 0.91 -5.53 2.37
C -0.96 -2.75 1.46
H -0.37 -3.59 3.36
H 0.15 -4.00 -1.42
H 2.16 -0.17 -2.78
H 1.39 -5.45 -0.09
H 0.32 7.63 -1.70
H -1.11 0.05 -1.27
C 0.77 -0.88 -1.37
O 0.37 0.69 0.98
C 0.93 4.07 -0.23
H 0.03 -1.23 2.63
H -2.44 3.87 -0.71
C -0.38 4.48 -0.60
C -0.53 -3.93 2.33
C -1.23 2.31 0.08
H -1.89 -3.94 -0.06

Structure: C=C[C@H]1C[C@H]2NCCC[C@H]2C[C@H]1Oc1ccc2ccccc2c1

48
C21H25NO
H 1.44 1.19 -1.01
C -0.33 0.01 2.28
H 2.98 -0.35 2.87
H -1.31 0.22 -1.92
H -1.18 -0.72 -4.33
H -1.07 -0.06 1.50
H -2.85 0.57 3.06
C 1.22 -4.08 -1.32
H 0.34 2.61 -2.82
C -2.52 1.04 5.11
H 2.16 -2.96 0.18
H -3.57 1.25 5.31
H 2.27 0.32 5.15
C -0.76 0.39 3.58
C 1.63 -2.93 -0.76
H -0.04 1.35 -0.07
C 0.69 -0.67 -0.29
H -1.17 1.01 -5.90
C -0.62 2.10 -2.67
C -0.26 0.90 5.92
C -0.35 0.71 -2.12
C 0.62 -1.55 -2.64
H -0.26 -1.15 -0.03
H 0.47 0.99 6.71
H -1.91 1.46 7.15
C 1.40 -1.56 -1.32
O 1.53 -0.63 0.86
H 1.43 -5.02 -0.84
H 0.68 -4.11 -2.25
C -1.58 1.16 6.16
H -1.49 3.02 -4.42
C 0.38 -0.14 -3.16
H 2.38 -1.09 -1.50
C -0.61 1.12 -4.97
H -2.36 1.61 -3.82
C -1.36 2.02 -3.99
C 1.00 -0.25 2.05
C 0.18 0.51 4.63
H 1.35 0.33 -3.35
C -2.12 0.67 3.86
H 0.34 1.59 -5.23
C 0.46 0.73 -0.83
H 1.15 -2.13 -3.39
C 1.54 0.23 4.35
C 1.94 -0.14 3.10
N -0.31 -0.21 -4.45
H -1.17 2.69 -1.94
H -0.35 -2.04 -2.48

Structure: C=C[C@H]1C[C@H]2NCCC[C@@H]2C[C@@H]1Oc1ccc2ccccc2c1

40
C14H20N2O4
O 0.75 -2.08 -2.98
H 1.44 -1.18 -0.65
N -0.52 -0.43 1.99
H -3.75 1.04 3.63
H 0.11 -2.74 -3.26
C -1.89 -0.54 0.00
H -3.92 -0.77 2.02
C -1.80 -0.91 1.48
C 2.63 1.02 -0.19
H -0.25 1.57 -1.94
H -0.46 -0.61 2.99
C 1.18 0.26 -2.87
H -1.93 1.15 3.35
C -2.95 -0.33 2.25
C -0.68 -1.04 -0.76
C 1.11 0.90 -0.40
C 1.81 -0.92 2.09
H 2.95 0.75 0.81
C 0.59 -1.07 1.30
C 0.80 1.32 -1.85
O -0.65 2.43 0.28
H -2.78 -0.98 -0.43
H 1.37 2.24 -2.04
H 3.15 0.38 -0.90
N 2.74 -0.88 2.77
H -0.65 -2.14 -0.69
C -2.87 0.67 3.13
C 0.67 -0.58 -0.17
H -0.40 -0.70 -4.00
H 0.53 2.74 2.17
H 2.94 2.05 -0.37
H 1.34 0.74 -3.84
O -0.94 -0.71 -2.12
H -1.96 0.54 -0.09
O 1.09 2.14 1.65
C 0.11 -0.82 -3.04
H 0.43 -2.16 1.23
H 2.13 -0.22 -2.62
C 0.39 1.88 0.53
H -1.86 -2.01 1.56

Structure: C=C[C@H]1C[C@H]2O[C@H](O)CC[C@@](C)(C(=O)O)[C@H]2[C@@H](C#N)N1